Enthalpies of homolysis (calculated, gas phase, 298.15 K, from a machine-learned potential, ±2 kJ/mol):

**C=Cc1cccc(OCC)c1**

bond	radicals formed	enthalpy of homolysis (kJ/mol)
C-C	vinyl radical, [CH]=C + CCOc1c[c]ccc1	484
C-H	C=Cc1[c]ccc(OCC)c1 + hydrogen atom, [H]	474
C-H	C=Cc1cc[c]c(OCC)c1 + hydrogen atom, [H]	473
C-H	C=Cc1c[c]cc(OCC)c1 + hydrogen atom, [H]	471
C-H	C=Cc1[c]c(OCC)ccc1 + hydrogen atom, [H]	469
C-H	[CH]=Cc1cccc(OCC)c1 + hydrogen atom, [H]	464
C-H	C=[C]c1cccc(OCC)c1 + hydrogen atom, [H]	432
C-H	[CH2]COc1cccc(C=C)c1 + hydrogen atom, [H]	430
C-O	C=Cc1c[c]ccc1 + CC[O]	427
C-H	C=Cc1cccc(O[CH]C)c1 + hydrogen atom, [H]	402
C-C	[CH2]Oc1cccc(C=C)c1 + methyl radical, [CH3]	372
C-O	C=Cc1cccc([O])c1 + ethyl radical, [CH2]C	284

**C=Cc1cccc(OCCc2ccccc2)c1**

bond	radicals formed	enthalpy of homolysis (kJ/mol)
C-C	vinyl radical, [CH]=C + [c]1cccc(OCCc2ccccc2)c1	484
C-H	C=Cc1[c]ccc(OCCc2ccccc2)c1 + hydrogen atom, [H]	473
C-H	C=Cc1cc[c]c(OCCc2ccccc2)c1 + hydrogen atom, [H]	473
C-H	C=Cc1cccc(OCCc2cc[c]cc2)c1 + hydrogen atom, [H]	472
C-H	C=Cc1cccc(OCCc2[c]cccc2)c1 + hydrogen atom, [H]	471
C-H	C=Cc1cccc(OCCc2c[c]ccc2)c1 + hydrogen atom, [H]	471
C-H	C=Cc1c[c]cc(OCCc2ccccc2)c1 + hydrogen atom, [H]	470
C-H	C=Cc1[c]c(OCCc2ccccc2)ccc1 + hydrogen atom, [H]	469
C-H	[CH]=Cc1cccc(OCCc2ccccc2)c1 + hydrogen atom, [H]	465
C-C	[CH2]COc1cccc(C=C)c1 + phenyl radical, [c]1ccccc1	434
C-H	C=[C]c1cccc(OCCc2ccccc2)c1 + hydrogen atom, [H]	431
C-O	C=Cc1c[c]ccc1 + [O]CCc1ccccc1	427
C-H	C=Cc1cccc(O[CH]Cc2ccccc2)c1 + hydrogen atom, [H]	404
C-H	C=Cc1cccc(OC[CH]c2ccccc2)c1 + hydrogen atom, [H]	375
C-C	[CH2]Oc1cccc(C=C)c1 + benzyl radical, [CH2]c1ccccc1	319
C-O	C=Cc1cccc([O])c1 + [CH2]Cc1ccccc1	286